Computed enthalpies of isomers of C3H3NO3 (isolated molecules, 298.15 K, ±0.17 kcal/mol)

{"isomer": "O=C/C=C/[N+](=O)[O-]", "relative_enthalpy_kcal_per_mol": 0.0}
{"isomer": "O=C/C=C\\[N+](=O)[O-]", "relative_enthalpy_kcal_per_mol": 2.9}